Conformers of F/C=C\C=N\CF (calculated, gas phase, atoms numbered as in the SMILES, hydrogens last, machine-learned potential, ±0.004 eV):

conformer,shape,relative energy (eV)
1,C2-C3-C4-N5 180°; C4-N5-C6-F7 0°,0.000
2,C2-C3-C4-N5 180°; C4-N5-C6-F7 -179°,0.162
3,C2-C3-C4-N5 1°; C4-N5-C6-F7 0°,0.174